## Computed bond lengths and angles of CC(=O)ON(CN)[C@](N)(O)Cc1nnns1 (isolated molecules, atoms numbered as in the SMILES, hydrogens last)

bond	length (Å)
C1-C2	1.500
C2=O3	1.194
C2-O4	1.372
O4-N5	1.435
N5-C6	1.451
C6-N7	1.468
N5-C8	1.470
C8-N9	1.448
C8-O10	1.397
C8-C11	1.534
C11-C12	1.490
C12:N13	1.312
N13:N14	1.357
N14:N15	1.278
N15:S16	1.677
S16:C12	1.699

angle	value (degrees)
C1-C2-O3	126.5
C1-C2-O4	108.7
O3-C2-O4	124.8
C2-O4-N5	113.1
O4-N5-C6	105.5
O4-N5-C8	108.2
C6-N5-C8	115.5
N5-C6-N7	113.5
N5-C8-N9	104.2
N5-C8-O10	114.7
N5-C8-C11	108.2
N9-C8-O10	109.3
N9-C8-C11	114.2
O10-C8-C11	106.5